**Tautomers (computed, isolated molecules, 298.15 K, ±1.9 kJ/mol)**

tautomer A	tautomer B	ΔH (A to B) (kJ/mol)	ΔG (A to B) (kJ/mol)
OB(O)C1CN=NN1	OB(O)C1CNN=N1	22	21
COC(=O)c1c[nH]cn1	COC(O)=C1C=NC=N1	98	99
COC(=O)c1c[nH]cn1	COC(=O)C1C=NC=N1	91	90
COC(=O)c1c[nH]cn1	COC(=O)c1cnc[nH]1	-11	-11
CN(C)CC(N=O)c1ccc(N)cc1	CN(C)CC(NO)=C1C=CC(=N)C=C1	43	48
CN(C)CC(N=O)c1ccc(N)cc1	CN(C)CC(=NO)c1ccc(N)cc1	-75	-72
O=C1OCCC1S	OC1OCC=C1S	94	91
O=C1OCCC1S	OC1OCCC1=S	102	101
O=C1OCCC1S	OC1=C(S)CCO1	83	82
C=NC(=O)CP(C)C	C=NC(O)=CP(C)C	42	43
CC(=O)CC(=O)c1cccc(O)c1	C=C(O)C=C(O)c1cccc(O)c1	65	68
CC(=O)CC(=O)c1cccc(O)c1	CC(O)=CC(=O)C1=CC=CC(=O)C1	61	62
CC(=O)CC(=O)c1cccc(O)c1	C=C(O)CC(=O)c1cccc(O)c1	46	50
CC(=O)CC(=O)c1cccc(O)c1	CC(=O)C=C(O)c1cccc(O)c1	-12	-10
C=CC1CCCC(C(N)=O)O1	C=CC1CCCC(=C(N)O)O1	105	104
C=CC1CCCC(C(N)=O)O1	C=CC1CCCC(C(=N)O)O1	53	55
CC(=O)Oc1cscc1N	C=C(O)Oc1cscc1N	105	109